Calculated forces (eV/Å, ±0.009) and positions (Å), a distorted molecule. Atoms in the order of the SMILES, hydrogens last

CS(=O)(=O)[C@@H]1C=C(O)C1:

Energy above the relaxed shape: 0.368 eV

atom Fx Fy Fz x y z
C1 -0.030 -0.008 0.019 1.414 -1.297 -1.639
S2 0.054 0.119 0.014 -0.007 -0.259 -1.462
O3 0.006 0.005 -0.028 0.407 1.095 -1.690
O4 -0.019 -0.021 0.002 -1.071 -0.825 -2.241
C5 0.879 5.992 -1.088 -0.445 -0.450 0.252
C6 -0.010 0.097 0.023 -1.552 0.487 0.676
C7 -0.057 -0.005 -0.016 -0.737 1.130 1.526
O8 -0.020 0.029 0.031 -0.824 2.149 2.391
C9 0.012 0.063 -0.062 0.485 0.307 1.253
H10 0.009 0.000 0.007 2.209 -0.928 -0.998
H11 0.006 -0.001 -0.008 1.142 -2.320 -1.393
H12 0.006 -0.003 -0.015 1.706 -1.226 -2.683
H13 -0.867 -6.236 1.098 -0.573 -1.387 0.411
H14 0.008 0.002 0.007 -2.578 0.578 0.360
H15 0.027 -0.015 -0.003 -1.706 2.531 2.345
H16 -0.017 -0.010 0.008 1.309 0.848 0.790
H17 0.010 -0.010 0.015 0.838 -0.305 2.080